Bond lengths and angles, computed (isolated molecules, atoms numbered as in the SMILES, hydrogens last)

**C[C@@H]1C[C@@H](CC(=O)O)NC[C@H]1N**

bond,length (Å)
C1-C2,1.522
C2-C3,1.527
C3-C4,1.528
C4-C5,1.530
C5-C6,1.521
C6=O7,1.202
C6-O8,1.337
C4-N9,1.476
N9-C10,1.463
C10-C11,1.524
C11-N12,1.458
C11-C2,1.526

angle,value (degrees)
C1-C2-C3,110.3
C1-C2-C11,112.2
C3-C2-C11,108.9
C2-C3-C4,113.2
C3-C4-C5,112.3
C3-C4-N9,112.2
C5-C4-N9,109.9
C4-C5-C6,115.0
C5-C6-O7,122.4
C5-C6-O8,115.7
O7-C6-O8,121.8
C4-N9-C10,113.5
N9-C10-C11,114.0
C10-C11-N12,108.0

**C[C@@H]1C[C@H](CC(=O)O)NC[C@@H]1N**

bond,length (Å)
C1-C2,1.519
C2-C3,1.526
C3-C4,1.524
C4-C5,1.517
C5-C6,1.502
C6=O7,1.206
C6-O8,1.347
C4-N9,1.460
N9-C10,1.460
C10-C11,1.527
C11-N12,1.464
C11-C2,1.534

angle,value (degrees)
C1-C2-C3,111.8
C1-C2-C11,112.5
C3-C2-C11,109.6
C2-C3-C4,111.7
C3-C4-C5,110.3
C3-C4-N9,108.9
C5-C4-N9,109.9
C4-C5-C6,114.0
C5-C6-O7,126.2
C5-C6-O8,111.7
O7-C6-O8,122.1
C4-N9-C10,111.4
N9-C10-C11,108.8
C10-C11-N12,112.4

**C[C@@H]1C[C@@H](C[C@@H](Br)[C@@H]2NCC[C@@H]2CO)O[C@@H]1/C=N\OC(=O)O**

bond,length (Å)
C1-C2,1.523
C2-C3,1.529
C3-C4,1.523
C4-C5,1.513
C5-C6,1.519
C6-Br7,1.970
C6-C8,1.513
C8-N9,1.455
N9-C10,1.459
C10-C11,1.535
C11-C12,1.550
C12-C13,1.525
C13-O14,1.421
C4-O15,1.439
O15-C16,1.426
C16-C17,1.497
C17=N18,1.274
N18-O19,1.425
O19-C20,1.351
C20=O21,1.190
C20-O22,1.341
C16-C2,1.538
C12-C8,1.546

angle,value (degrees)
C1-C2-C3,112.3
C1-C2-C16,113.3
C3-C2-C16,99.6
C2-C3-C4,103.0
C3-C4-C5,114.4
C3-C4-O15,105.3
C5-C4-O15,108.7
C4-C5-C6,113.3
C5-C6-Br7,108.6
C5-C6-C8,113.0
Br7-C6-C8,108.7
C6-C8-N9,113.1
C6-C8-C12,114.9
N9-C8-C12,101.7